## Computed electron affinities of radicals (gas phase, 298.15 K, machine-learned potential, ±0.02 eV)

radical          anion             electron affinity (eV)
CSC[N]C(=O)CCO   CSC[N-]C(=O)CCO   3.337
CSCNC(=O)[CH]CO  CSCNC(=O)[CH-]CO  2.055